## Tautomeric equilibria (calculated, gas phase, 298.15 K, from a machine-learned potential, ±0.5 kcal/mol)

tautomer A	tautomer B	ΔH (A to B) (kcal/mol)	ΔG (A to B) (kcal/mol)
CC(CCC#N)C(N)=O	CC(CCC#N)C(=N)O	12.6	12.9
CC(CCC#N)C(N)=O	CC(CCC#N)=C(N)O	23.8	23.7
CC(CCC(=O)O)C(=O)O	CC(CC=C(O)O)C(=O)O	21.5	22.5
CC(CCC(=O)O)C(=O)O	CC(CCC(=O)O)=C(O)O	20.3	20.8
CC(CCC(=O)O)C(=O)O	CC(CC=C(O)O)=C(O)O	48.9	48.5
CC(CCC(=O)O)C(=O)OO	CC(CC=C(O)O)C(=O)OO	22.0	22.6
CC(CCC(=O)O)C(=O)OO	CC(CC=C(O)O)=C(O)OO	49.0	48.4
CC(CCC(=O)O)C(=O)OO	CC(CCC(=O)O)=C(O)OO	25.5	25.3
CC(CCC(=O)O)Cc1ccccc1	CC(CC=C(O)O)Cc1ccccc1	24.5	24.4
CC(CCC(=O)O)N(C)C	CC(CC=C(O)O)N(C)C	20.3	20.0
CC(CCC(=O)O)N=[N+]=[N-]	CC(CC=C(O)O)N=[N+]=[N-]	22.9	23.4